**Calculated binding of pairs of molecules (gas phase, best geometry found, against the relaxed molecules far apart, machine-learned potential, ±0.4 kJ/mol)**

pair: binding energy (kJ/mol)
- NC/C=C/CS with CF: 17.6
- FC(F)F with C[N+](=O)[O-]: 18.1
- C=NCSC with COC=O: 19.0
- OC[SiH3] with ClC(Cl)Cl: 22.2